Relaxed molecules: calculated positions (Å); atoms in no particular order

Positions:
H1 0.363 -2.407 1.061
C2 -3.333 -2.646 0.680
H3 0.607 4.603 2.171
H4 -1.340 0.243 -0.839
H5 -4.325 -4.105 -0.583
C6 -3.495 -3.447 -0.399
C7 -2.342 -3.232 -1.225
C8 -0.319 -0.134 -0.861
C9 0.519 2.593 1.376
H10 2.312 -0.568 -0.387
H11 -3.923 -2.462 1.558
H12 2.140 -0.778 1.355
C13 1.595 -0.769 0.412
C14 0.837 -2.066 0.141
H15 0.162 0.267 -1.754
H16 2.907 3.907 -1.354
O17 -2.165 -1.951 0.590
C18 0.484 0.284 0.377
F19 2.204 5.640 0.424
H20 2.156 1.546 -1.390
H21 -0.151 2.233 2.145
H22 -0.148 0.128 1.257
C23 -1.570 -2.320 -0.583
C24 2.237 3.524 -0.598
C25 0.935 3.920 1.402
H26 1.471 -2.873 -0.223
H27 -2.118 -3.695 -2.170
C28 -0.263 -1.685 -0.888
C29 1.808 2.204 -0.604
H30 0.021 -2.027 -1.882
C31 1.790 4.360 0.410
C32 0.944 1.715 0.381

Bonds of each atom but hydrogen, with their lengths:
C2: C6 1.354, H11 1.074, O17 1.362
C6: C2 1.354, H5 1.075, C7 1.435
C7: C6 1.435, C23 1.356, H27 1.076
C8: H4 1.089, H15 1.091, C18 1.534, C28 1.552
C9: H21 1.082, C25 1.391, C32 1.393
C13: H10 1.092, H12 1.089, C14 1.527, C18 1.531
C14: H1 1.090, C13 1.527, H26 1.089, C28 1.554
O17: C2 1.362, C23 1.366
C18: C8 1.534, C13 1.531, H22 1.095, C32 1.503
F19: C31 1.345
C23: C7 1.356, O17 1.366, C28 1.485
C24: H16 1.080, C29 1.388, C31 1.384
C25: H3 1.080, C9 1.391, C31 1.382
C28: C8 1.552, C14 1.554, C23 1.485, H30 1.089
C29: H20 1.083, C24 1.388, C32 1.399
C31: F19 1.345, C24 1.384, C25 1.382
C32: C9 1.393, C18 1.503, C29 1.399

Aromatic bonds: C2:C6, C2:O17, C6:C7, C7:C23, C9:C25, C9:C32, O17:C23, C24:C29, C24:C31, C25:C31, C29:C32

SMILES: Fc1ccc([C@@H]2CC[C@@H](c3ccco3)C2)cc1

Atoms in the order of the SMILES: F19, C31, C24, C29, C32, C18, C13, C14, C28, C23, C7, C6, C2, O17, C8, C9, C25

Positions:
H1 4.161 1.398 1.816
C2 -1.880 -0.808 -1.620
H3 -0.903 1.852 0.089
H4 1.193 0.788 -1.915
C5 -1.375 -2.145 0.763
H6 -0.396 -0.346 1.381
C7 2.516 2.238 0.723
H8 2.838 3.272 0.679
C9 1.673 1.767 -0.161
C10 -2.324 -2.116 -1.460
H11 -2.863 -2.622 -2.246
H12 -1.189 -2.672 1.687
F13 2.666 1.881 3.054
H14 -1.169 1.710 -1.645
Cl15 -2.612 -4.403 -0.054
H16 2.714 0.363 1.731
C17 3.071 1.387 1.817
C18 0.821 1.261 -1.013
C19 -0.939 -0.840 0.584
C20 -1.184 -0.155 -0.606
C21 -0.671 1.252 -0.789
H22 -2.083 -0.290 -2.549
C23 -2.065 -2.773 -0.266

Bonds of each atom but hydrogen, with their lengths:
C2: C10 1.391, C20 1.392, H22 1.083
C5: H12 1.080, C19 1.388, C23 1.389
C7: H8 1.084, C9 1.309, C17 1.493
C9: C7 1.309, C18 1.307
C10: C2 1.391, H11 1.079, C23 1.387
F13: C17 1.392
Cl15: C23 1.732
C17: H1 1.090, C7 1.493, F13 1.392, H16 1.088
C18: H4 1.084, C9 1.307, C21 1.509
C19: C5 1.388, H6 1.084, C20 1.395
C20: C2 1.392, C19 1.395, C21 1.509
C21: H3 1.088, H14 1.091, C18 1.509, C20 1.509
C23: C5 1.389, C10 1.387, Cl15 1.732

Double bonds: C7=C9, C9=C18
Aromatic bonds: C2:C10, C2:C20, C5:C19, C5:C23, C10:C23, C19:C20

SMILES: FCC=C=CCc1ccc(Cl)cc1

Atoms in the order of the SMILES: F13, C17, C7, C9, C18, C21, C20, C19, C5, C23, Cl15, C10, C2